Conformers of CN(C)COC(=S)C[C@H]1CO1, computed (gas phase, atoms numbered as in the SMILES, hydrogens last, ±0.4 kJ/mol)

conformer: shape, ΔE (kJ/mol)
- 1: C1-N2-C4-O5 -66°; N2-C4-O5-C6 179°; C4-O5-C6-S7 0°; O5-C6-C8-C9 71°; C6-C8-C9-C10 93°, 0.0
- 2: C1-N2-C4-O5 -65°; N2-C4-O5-C6 177°; C4-O5-C6-S7 1°; O5-C6-C8-C9 70°; C6-C8-C9-C10 90°, 0.0
- 3: C1-N2-C4-O5 65°; N2-C4-O5-C6 -178°; C4-O5-C6-S7 -1°; O5-C6-C8-C9 -87°; C6-C8-C9-C10 88°, 0.2
- 4: C1-N2-C4-O5 -65°; N2-C4-O5-C6 -176°; C4-O5-C6-S7 -1°; O5-C6-C8-C9 -75°; C6-C8-C9-C10 89°, 0.5
- 5: C1-N2-C4-O5 -65°; N2-C4-O5-C6 -170°; C4-O5-C6-S7 -6°; O5-C6-C8-C9 -87°; C6-C8-C9-C10 -37°, 1.8